Electron affinities of radicals, computed (isolated molecules, 298.15 K, ±2 kJ/mol)

| radical | anion | electron affinity (kJ/mol) |
| --- | --- | --- |
| O=C(O)[CH]C(=O)N=CF | O=C(O)[CH-]C(=O)N=CF | 350.0 |
| [O]C(=O)CC(=O)N=CF | O=C([O-])CC(=O)N=CF | 410.5 |